# Computed conformers (gas phase, atoms numbered as in the SMILES, hydrogens last, ±0.1 kcal/mol)

## NCSCB(O)O

conformer: shape | ΔE (kcal/mol)
1: H8-N1-C2-S3 55°; N1-C2-S3-C4 66°; C2-S3-C4-B5 157°; S3-C4-B5-O6 154°; C4-B5-O6-H14 177° | 0.00
2: H8-N1-C2-S3 59°; N1-C2-S3-C4 -179°; C2-S3-C4-B5 -72°; S3-C4-B5-O6 -19°; C4-B5-O6-H14 2° | 0.39
3: H8-N1-C2-S3 -168°; N1-C2-S3-C4 50°; C2-S3-C4-B5 -72°; S3-C4-B5-O6 -37°; C4-B5-O6-H14 9° | 2.08
4: H8-N1-C2-S3 -62°; N1-C2-S3-C4 179°; C2-S3-C4-B5 -72°; S3-C4-B5-O6 -19°; C4-B5-O6-H14 1° | 2.70
5: H8-N1-C2-S3 49°; N1-C2-S3-C4 55°; C2-S3-C4-B5 61°; S3-C4-B5-O6 93°; C4-B5-O6-H14 -176° | 4.20

## CN[C@H]1C[C@H](OC)C[C@H]1NS(=O)(=O)[C@@H]1N[C@@H](CS)CCS1

1: C1-N2-C3-C4 68°; C4-C5-O6-C7 168°; C8-C9-N10-S11 -155°; C9-N10-S11-O12 38°; N10-S11-C14-N15 -50°; S11 on C14 axial; C17 on C16 equatorial; hydrogen bond N2-H···N15 2.25 Å | 0.00
2: C1-N2-C3-C4 72°; C4-C5-O6-C7 167°; C8-C9-N10-S11 -117°; C9-N10-S11-O12 -177°; N10-S11-C14-N15 -173°; S11 on C14 axial; C17 on C16 equatorial | 0.57
3: C1-N2-C3-C4 164°; C4-C5-O6-C7 79°; C8-C9-N10-S11 -67°; C9-N10-S11-O12 63°; N10-S11-C14-N15 -60°; S11 on C14 equatorial; C17 on C16 axial | 2.48
4: C1-N2-C3-C4 78°; C4-C5-O6-C7 169°; C8-C9-N10-S11 -70°; C9-N10-S11-O12 7°; N10-S11-C14-N15 44°; S11 on C14 equatorial; C17 on C16 axial | 3.53
5: C1-N2-C3-C4 82°; C4-C5-O6-C7 167°; C8-C9-N10-S11 -136°; C9-N10-S11-O12 -146°; N10-S11-C14-N15 53°; hydrogen bond N10-H···N2 2.22 Å | 3.57

## CC(=O)Nc1ccc(Cl)c(Cl)c1N

1: C1-C2-N4-C5 173°; C2-N4-C5-C6 -129°; C10-C12-N13-H20 11°; hydrogen bond N13-H···O3 1.92 Å | 0.00
2: C1-C2-N4-C5 -177°; C2-N4-C5-C6 20°; C10-C12-N13-H20 -129° | 1.30
3: C1-C2-N4-C5 11°; C2-N4-C5-C6 95°; C10-C12-N13-H20 159° | 1.80
4: C1-C2-N4-C5 -4°; C2-N4-C5-C6 -72°; C10-C12-N13-H20 21° | 2.34